## Enthalpies of homolysis (calculated, gas phase, 298.15 K, machine-learned potential, ±0.5 kcal/mol)

### O=[N+]([O-])c1ccncc1Cl

bond	radicals formed	enthalpy of homolysis (kcal/mol)
C-H	O=[N+]([O-])c1[c]cncc1Cl + hydrogen atom ([H])	115.7
C-H	O=[N+]([O-])c1c[c]ncc1Cl + hydrogen atom ([H])	109.2
C-H	O=[N+]([O-])c1ccn[c]c1Cl + hydrogen atom ([H])	109.1
C-Cl	O=[N+]([O-])c1[c]cncc1 + chlorine atom ([Cl])	93.0
C-N	O=[N+][O-] + Clc1[c]ccnc1	65.8

### COc1c(C)cccc1OC(C)=O

bond	radicals formed	enthalpy of homolysis (kcal/mol)
C-H	COc1c(OC(C)=O)[c]ccc1C + hydrogen atom ([H])	114.7
C-H	COc1c(C)c[c]cc1OC(C)=O + hydrogen atom ([H])	113.4
C-H	COc1c(C)[c]ccc1OC(C)=O + hydrogen atom ([H])	112.8
C-C	COc1[c]cccc1OC(C)=O + methyl radical ([CH3])	101.6
C-O	methoxy radical (C[O]) + CC(=O)Oc1[c]c(C)ccc1	99.8
C-H	[CH2]C(=O)Oc1cccc(C)c1OC + hydrogen atom ([H])	98.9
C-H	[CH2]Oc1c(C)cccc1OC(C)=O + hydrogen atom ([H])	96.8
C-O	COc1[c]cccc1C + CC([O])=O	96.4
C-C	COc1c(C)cccc1O[C]=O + methyl radical ([CH3])	93.5
C-H	[CH2]c1cccc(OC(C)=O)c1OC + hydrogen atom ([H])	90.0
C-O	COc1c(C)cccc1[O] + acetyl radical (C[C]=O)	71.4
C-O	methyl radical ([CH3]) + CC(=O)Oc1cccc(C)c1[O]	59.2

### C#CC1COC(C(C)(C)C)C1

bond	radicals formed	enthalpy of homolysis (kcal/mol)
C-H	[C]#CC1COC(C(C)(C)C)C1 + hydrogen atom ([H])	133.3
C-C	[C]#C + CC(C)(C)C1C[CH]CO1	123.0
C-H	C#CC1COC(C([CH2])(C)C)C1 + hydrogen atom ([H])	101.7
C-H	C#CC1[CH]C(C(C)(C)C)OC1 + hydrogen atom ([H])	98.7
C-H	C#CC1[CH]OC(C(C)(C)C)C1 + hydrogen atom ([H])	94.7
C-H	C#CC1CO[C](C(C)(C)C)C1 + hydrogen atom ([H])	93.2
C-C	C#CC1COC([C](C)C)C1 + methyl radical ([CH3])	88.1
C-H	C#C[C]1COC(C(C)(C)C)C1 + hydrogen atom ([H])	86.4
C-C	C#CC1C[CH]OC1 + tert-butyl radical (C[C](C)C)	83.3

### c1nc2c(s1)CCCS2

bond	radicals formed	enthalpy of homolysis (kcal/mol)
C-H	[c]1nc2c(s1)CCCS2 + hydrogen atom ([H])	111.4
C-H	[CH]1CSc2ncsc2C1 + hydrogen atom ([H])	98.8
C-H	[CH]1CCc2scnc2S1 + hydrogen atom ([H])	92.3
C-H	[CH]1CCSc2ncsc21 + hydrogen atom ([H])	83.5

### COC(=O)CC(=O)NCO

bond	radicals formed	enthalpy of homolysis (kcal/mol)
N-H	COC(=O)CC(=O)[N]CO + hydrogen atom ([H])	111.5
O-H	COC(=O)CC(=O)NC[O] + hydrogen atom ([H])	107.7
C-O	methoxy radical (C[O]) + O=[C]CC(=O)NCO	101.9
C-N	COC(=O)C[C]=O + [NH]CO	101.0
C-N	COC(=O)CC([NH])=O + [CH2]O	100.5
C-H	[CH2]OC(=O)CC(=O)NCO + hydrogen atom ([H])	100.1
C-H	COC(=O)[CH]C(=O)NCO + hydrogen atom ([H])	92.9
C-O	[CH2]NC(=O)CC(=O)OC + hydroxyl radical ([OH])	92.4
C-H	COC(=O)CC(=O)N[CH]O + hydrogen atom ([H])	92.1
C-C	CO[C]=O + [CH2]C(=O)NCO	90.5
C-O	methyl radical ([CH3]) + [O]C(=O)CC(=O)NCO	90.4
C-C	[CH2]C(=O)OC + O=[C]NCO	85.9

### N#CC1CCCCC1C(=O)O

bond	radicals formed	enthalpy of homolysis (kcal/mol)
C-C	[C]#N + O=C(O)C1[CH]CCCC1	120.0
O-H	N#CC1CCCCC1C([O])=O + hydrogen atom ([H])	110.0
C-O	N#CC1CCCCC1[C]=O + hydroxyl radical ([OH])	109.3
C-H	N#CC1[CH]CCCC1C(=O)O + hydrogen atom ([H])	100.4
C-H	N#CC1CCC[CH]C1C(=O)O + hydrogen atom ([H])	100.3
C-H	N#CC1CC[CH]CC1C(=O)O + hydrogen atom ([H])	99.8
C-H	N#CC1C[CH]CCC1C(=O)O + hydrogen atom ([H])	99.8
C-H	N#CC1CCCC[C]1C(=O)O + hydrogen atom ([H])	92.2
C-C	N#CC1[CH]CCCC1 + O=[C]O	92.0
C-H	N#C[C]1CCCCC1C(=O)O + hydrogen atom ([H])	91.9